Geometry (computed, gas phase, Å, at the energy minimum)

O=[N+]([O-])c1ccc2ncsc2c1, C7H4N2O2S

16
C7H4N2O2S
O 0.356 2.837 2.116
C -2.068 -2.186 -1.206
H -1.334 1.363 1.366
H 2.611 0.642 -0.116
H 1.801 -1.325 -1.446
C -0.227 -1.081 -0.784
C 0.666 1.069 0.669
N -0.802 -2.137 -1.465
O 2.355 2.474 1.363
C -0.679 0.767 0.751
C 1.576 0.341 -0.106
N 1.164 2.214 1.442
C -1.113 -0.326 0.007
C 1.129 -0.740 -0.837
S -2.704 -0.983 -0.127
H -2.729 -2.929 -1.625

Rotational constants (GHz): 2.175, 0.527, 0.424

O=[N+]([O-])c1ccc2nncc(CNCc3ccccc3)c2c1, C16H14N4O2

36
C16H14N4O2
H 1.246 -3.072 2.690
C 0.413 -2.382 2.716
C -1.244 0.399 0.925
N 1.868 -0.072 0.579
N -0.397 -2.530 3.799
H -0.217 0.781 -5.022
C -1.702 -0.814 2.995
H -4.055 1.584 2.430
C 1.936 0.295 -1.836
C 2.072 -0.569 -2.918
C -0.894 -0.611 1.855
H 2.781 -1.386 -2.863
O -1.956 2.420 -0.707
H 0.895 2.010 -1.073
H 3.425 -0.750 -0.719
C 2.744 0.101 -0.579
N -2.729 2.195 0.213
N -1.435 -1.764 3.939
C 1.304 -0.393 -4.066
C 1.174 -1.353 0.560
O -3.785 2.781 0.397
H -0.481 2.319 -3.094
H 0.613 -1.411 -0.376
C 0.385 0.647 -4.135
H 3.356 0.984 -0.392
H 1.418 -1.072 -4.900
H 2.410 0.003 1.431
C 1.014 1.340 -1.915
H -3.444 -0.197 4.090
C -2.363 1.141 1.172
C -2.853 -0.013 3.205
C 0.239 1.514 -3.054
H -0.636 0.591 0.055
C -3.188 0.957 2.303
C 0.229 -1.458 1.719
H 1.859 -2.212 0.575

Rotational constants (GHz): 0.383, 0.224, 0.152

O=[N+]([O-])c1cccc(B(O)O)n1, C5H5BN2O4

17
C5H5BN2O4
C 0.204 -0.012 0.781
H 0.977 0.577 3.998
C -0.377 0.227 -1.405
O -0.752 2.349 -2.271
C 0.005 -1.962 -0.614
H 0.546 -2.008 1.474
N -0.738 1.158 -2.509
N -0.126 0.793 -0.249
H -0.562 -1.502 -2.660
H 0.132 2.433 1.308
C -0.336 -1.132 -1.673
B 0.485 0.747 2.134
C 0.278 -1.396 0.626
O -0.997 0.643 -3.589
O 0.379 2.094 2.176
O 0.826 0.023 3.229
H 0.055 -3.031 -0.757

Rotational constants (GHz): 1.787, 0.622, 0.462

O=[N+]([O-])c1cccc([C@H](O)[C@]23C[C@@H](B(O)O)[C@@]2(Br)C3)c1, C12H13BBrNO5

33
C12H13BBrNO5
H -0.690 -1.405 0.487
H -2.960 -0.128 -3.847
H 0.103 1.669 4.141
O 0.016 0.824 4.586
H 0.488 -2.091 1.631
N -2.493 2.135 -2.542
H -0.223 1.834 -1.223
C -1.647 0.933 -2.535
C 1.197 -0.286 0.549
H 3.066 -1.379 -0.645
O -2.126 3.092 -1.876
H 2.395 -0.570 2.450
C -0.253 -0.026 2.170
C -0.484 0.949 -1.784
C 2.185 0.106 1.628
C 0.120 -1.175 1.174
C 0.869 0.804 1.549
O -0.285 -1.473 4.254
C -2.044 -0.167 -3.279
O -3.515 2.104 -3.213
H -1.219 0.395 1.883
B -0.177 -0.223 3.731
C 1.556 -0.193 -0.905
H 0.578 -2.178 -2.505
H -0.232 -1.464 5.213
H 3.024 0.697 1.284
C 0.321 -0.188 -1.772
C -0.056 -1.304 -2.514
O 2.370 -1.287 -1.300
C -1.231 -1.291 -3.262
Br 0.767 2.697 1.365
H 2.090 0.752 -1.060
H -1.513 -2.163 -3.834

Rotational constants (GHz): 0.372, 0.188, 0.161

O=[N+]([O-])c1cccc(/C=C/n2ccnn2)c1, C10H8N4O2

24
C10H8N4O2
C 0.886 -0.430 -0.264
N 1.080 -2.822 2.597
H 2.323 -0.229 -1.841
H -1.540 0.631 0.623
C 2.917 -1.753 -0.458
C -3.081 2.534 -0.387
C 0.035 0.622 -0.820
H -4.293 4.136 -1.317
C 0.571 -1.124 0.907
N -1.547 2.678 -1.991
C -1.116 1.035 -0.284
O 0.042 -2.506 3.160
H 0.369 1.095 -1.733
N -1.903 2.047 -0.852
C 2.069 -0.760 -0.934
H 3.241 -3.219 1.102
N -2.470 3.553 -2.258
C 2.606 -2.444 0.705
H -0.323 -0.922 1.476
C 1.431 -2.106 1.361
H 3.824 -1.989 -0.995
O 1.849 -3.687 2.986
H -3.540 2.166 0.511
C -3.432 3.495 -1.294

Rotational constants (GHz): 1.363, 0.217, 0.187

O=[N+]([O-])c1cccc(/C=N/O)c1, C7H6N2O3

18
C7H6N2O3
C 0.105 0.815 1.158
H 1.009 0.014 2.924
N -1.185 2.752 -0.497
H -0.284 -0.882 -1.764
C 0.724 -0.178 1.900
C 0.607 -1.638 0.024
C -0.270 0.579 -0.171
H 1.462 -2.216 1.894
O 0.539 -3.106 -1.753
N 0.873 -2.948 -0.588
H -0.097 1.783 1.594
C 0.983 -1.426 1.338
C -0.925 1.603 -0.987
O -1.803 3.560 -1.449
O 1.411 -3.797 0.106
H -1.948 4.379 -0.971
C -0.013 -0.664 -0.742
H -1.186 1.370 -2.016

Rotational constants (GHz): 2.278, 0.471, 0.390